## Geometry and vibrations, calculated (gas phase, Å, at the energy minimum)

### CN[C@H](N[C@H]1CCO[C@@H](C(N)=O)C1)n1cccn1, C11H19N5O2

37
CN[C@H](N[C@H]1CCO[C@@H](C(N)=O)C1)n1cccn1 C11H19N5O2
H 0.4129 0.6729 1.9632
H -2.1559 2.4738 -3.4880
H 2.4704 -0.7120 1.4482
C -1.5120 2.4971 -2.6260
H -1.0743 -1.4265 0.2886
N 0.4893 -5.0093 0.5773
C 0.5245 -2.7314 -0.2546
C 0.7832 -0.2816 0.1904
N -1.2296 2.3690 1.7015
C 2.2655 -0.5613 0.3849
H 0.1884 3.8627 -3.1283
C -2.5161 3.0258 1.5026
O 1.9034 -2.9330 0.0043
H 0.6155 -0.0294 -0.8615
H 3.7119 -2.0675 -0.1928
H 0.0299 -5.8675 0.8162
N -0.8333 2.0127 -0.6787
C 0.0938 2.8683 -1.1661
C -0.2528 -3.9886 0.1014
H 0.3761 -2.5625 -1.3292
N 0.4020 0.8902 0.9737
O -1.4611 -4.0248 -0.0366
N -1.8276 1.7758 -1.5533
H -2.6873 3.7183 2.3227
H 0.0751 -1.7532 1.5933
H 2.8512 0.2950 0.0489
C -0.8979 1.4346 0.6664
H -0.4855 3.0525 1.7705
H 2.5519 -1.6380 -1.4605
H -2.5849 3.5684 0.5552
C -0.0169 -1.5396 0.5236
C 2.6743 -1.8046 -0.3832
H -3.3049 2.2759 1.5198
C -0.3115 3.2071 -2.4386
H -1.7101 0.7056 0.5902
H 1.4853 -4.9146 0.6393
H 0.9570 3.1394 -0.5848

Harmonic vibrations (cm^-1): 14, 30, 41, 50, 62, 94, 114, 135, 171, 178, 227, 234, 263, 273, 284, 312, 342, 374, 435, 444, 467, 504, 520, 538, 574, 631, 636, 652, 681, 699, 738, 769, 808, 830, 853, 859, 890, 898, 928, 930, 944, 982, 985, 1009, 1023, 1060, 1074, 1092, 1108, 1112, 1130, 1144, 1162, 1168, 1175, 1185, 1204, 1211, 1246, 1267, 1277, 1287, 1295, 1324, 1344, 1350, 1363, 1371, 1384, 1393, 1407, 1414, 1422, 1437, 1464, 1475, 1486, 1490, 1493, 1499, 1507, 1511, 1527, 1547, 1608, 1768, 2994, 2995, 3013, 3022, 3030, 3040, 3041, 3095, 3096, 3113, 3116, 3137, 3252, 3264, 3280, 3521, 3524, 3608, 3752
Zero-point energy: 198.9 kcal/mol
Entropy at 298.15 K (vibrations below 60 cm^-1 counted as 60): 564.0 J/(mol K)
Rotational constants (GHz): 0.695, 0.217, 0.209

### CN[C@H](N[C@@H]1CCO[C@@H](C(N)=O)C1)n1cccn1, C11H19N5O2

37
CN[C@H](N[C@@H]1CCO[C@@H](C(N)=O)C1)n1cccn1 C11H19N5O2
C 0.2504 2.7127 0.9857
H -1.2385 4.3256 1.1502
N 0.7555 2.1144 -0.1172
H 3.1138 2.3878 -0.4083
C -1.1040 -3.0615 -0.4280
H -2.9079 -2.4878 3.1439
H -3.2637 -3.0205 1.5203
N -2.8798 -2.3432 2.1523
N 0.2340 2.6039 -1.2544
H 0.5414 2.4006 1.9735
C 4.0467 0.5678 -0.4983
C 0.0149 -2.2390 -1.0375
C -1.2489 -0.2099 -0.4126
C 0.1201 -0.8895 -0.3420
H -3.3128 -0.6813 -0.0753
C -0.6454 3.6626 0.5475
H -1.4790 0.0173 -1.4555
H 3.8652 -0.3837 -0.9898
H -0.1826 -2.0834 -2.1013
H -1.1693 4.1058 -1.5889
C 1.6907 0.9878 -0.1647
H 1.7973 0.6702 0.8828
H 0.3672 -1.0596 0.7114
H 4.9465 1.0092 -0.9197
H -1.2462 -3.9980 -0.9623
O -1.7242 -0.4067 2.3682
C -2.2573 -1.2455 1.6653
H 0.9577 -2.7797 -0.9466
O -2.3634 -2.3954 -0.4872
H 1.0336 0.1679 -1.8620
H -1.2681 0.7205 0.1495
N 2.9219 1.4567 -0.7513
H -0.8611 -3.2957 0.6158
C -0.6137 3.5483 -0.8545
N 1.2274 -0.1362 -0.9143
H 4.2165 0.3762 0.5693
C -2.3350 -1.1187 0.1363

Harmonic vibrations (cm^-1): 18, 43, 53, 64, 78, 95, 121, 135, 170, 188, 210, 259, 272, 274, 294, 294, 355, 361, 400, 457, 480, 510, 515, 551, 562, 616, 632, 676, 685, 726, 745, 758, 783, 822, 835, 846, 856, 894, 897, 926, 932, 975, 981, 1016, 1021, 1061, 1066, 1089, 1100, 1108, 1125, 1143, 1150, 1168, 1175, 1198, 1219, 1224, 1235, 1274, 1287, 1294, 1305, 1319, 1329, 1339, 1358, 1375, 1382, 1402, 1408, 1418, 1428, 1440, 1454, 1466, 1472, 1486, 1490, 1505, 1514, 1517, 1531, 1552, 1606, 1761, 2967, 2972, 2994, 3021, 3037, 3053, 3064, 3095, 3100, 3112, 3137, 3148, 3250, 3260, 3281, 3516, 3550, 3604, 3747
Zero-point energy: 198.8 kcal/mol
Entropy at 298.15 K (vibrations below 60 cm^-1 counted as 60): 559.3 J/(mol K)
Rotational constants (GHz): 0.614, 0.298, 0.241

### CN[C@](NO)(OC(=O)[C@H]1C[C@H](O)[C@@H](Cl)[C@H]2S[C@@]12O)[P@@](C)CS, C11H20ClN2O5PS2

42
CN[C@](NO)(OC(=O)[C@H]1C[C@H](O)[C@@H](Cl)[C@H]2S[C@@]12O)[P@@](C)CS C11H20ClN2O5PS2
C 3.3062 -0.4332 1.4126
O 3.8475 0.8828 1.3788
C 2.7618 -0.3742 -1.4478
C 0.4839 0.4764 -1.0763
O 3.0549 0.3486 -2.5757
O -2.0839 2.6498 0.1568
N -2.2427 -0.3163 -1.7817
H -2.1421 -2.1177 -2.7965
H -2.5770 0.0790 3.1997
H 2.2541 1.3502 -0.3609
H 4.6877 0.8826 1.8417
O 0.3308 0.7110 -2.2555
H 1.4230 -1.3090 0.8863
H 4.7023 -1.2979 -1.6046
C 4.1562 -1.3522 0.5276
C -2.0748 0.4636 2.3122
C -1.8667 -1.7281 -1.8202
H -1.3885 3.2663 -0.0831
H -4.2380 1.6817 0.6912
S 2.4254 -2.1782 -1.6336
H -4.8838 0.3109 -0.2347
H -4.9145 0.7523 3.0084
O -0.4971 0.3257 -0.1855
C -4.3981 0.6049 0.6962
H -2.4079 -2.2826 -1.0597
N -2.1489 1.7974 -0.9828
Cl 4.0371 -3.0375 1.1149
H -2.1394 1.5473 2.2804
C 3.8382 -1.2566 -0.9538
H 2.2019 0.6447 -2.9267
C -1.9047 0.4146 -0.6102
S -5.5781 0.1709 2.0039
P -2.8331 -0.3570 0.8581
H 5.2018 -1.0826 0.6672
H -1.0307 0.1627 2.3688
H -3.1117 1.8476 -1.2983
H -0.7944 -1.8897 -1.6729
C 1.8582 0.3338 -0.4522
H -1.8245 0.1629 -2.5699
H 1.3119 0.2926 1.6245
C 1.8765 -0.3190 0.9239
H 3.3209 -0.8287 2.4295

Harmonic vibrations (cm^-1): 12, 23, 34, 50, 54, 78, 92, 106, 120, 124, 141, 149, 150, 166, 175, 192, 196, 224, 228, 230, 239, 262, 272, 279, 298, 305, 321, 332, 337, 376, 383, 400, 423, 441, 467, 478, 514, 553, 584, 602, 620, 638, 652, 664, 690, 725, 746, 749, 782, 792, 810, 834, 846, 862, 878, 894, 903, 939, 957, 976, 979, 1003, 1045, 1050, 1090, 1091, 1116, 1121, 1140, 1169, 1178, 1197, 1201, 1204, 1214, 1216, 1237, 1245, 1262, 1278, 1314, 1320, 1338, 1344, 1369, 1383, 1393, 1397, 1439, 1448, 1463, 1465, 1471, 1478, 1480, 1484, 1503, 1514, 1541, 1748, 2710, 3012, 3042, 3048, 3056, 3057, 3076, 3085, 3112, 3124, 3129, 3131, 3155, 3161, 3162, 3504, 3527, 3693, 3827, 3841
Zero-point energy: 204.1 kcal/mol
Entropy at 298.15 K (vibrations below 60 cm^-1 counted as 60): 708.0 J/(mol K)
Rotational constants (GHz): 0.377, 0.109, 0.103